Conformers of C=C/C=C(/C(N)=O)C(=O)C(=C)C (computed, gas phase, atoms numbered as in the SMILES, hydrogens last, ±0.4 kJ/mol)

| conformer | shape | relative energy (kJ/mol) |
| --- | --- | --- |
| 1 | C1-C2-C3-C4 -179°; C3-C4-C5-N6 -160°; C4-C5-N6-H17 173°; C3-C4-C8-O9 124°; C4-C8-C10-C11 -16°; hydrogen bond N6-H···O9 2.05 Å | 0.00 |
| 2 | C1-C2-C3-C4 -180°; C3-C4-C5-N6 162°; C4-C5-N6-H17 -16°; C3-C4-C8-O9 -128°; C4-C8-C10-C11 -154°; hydrogen bond N6-H···O9 2.02 Å | 8.27 |
| 3 | C1-C2-C3-C4 -39°; C3-C4-C5-N6 -159°; C4-C5-N6-H17 16°; C3-C4-C8-O9 121°; C4-C8-C10-C11 -20°; hydrogen bond N6-H···O9 2.08 Å | 11.51 |
| 4 | C1-C2-C3-C4 180°; C3-C4-C5-N6 29°; C4-C5-N6-H17 22°; C3-C4-C8-O9 50°; C4-C8-C10-C11 23° | 17.67 |